# Reaction thermochemistry (computed, isolated molecules, 298.15 K, ±0.7 kcal/mol)

reaction: type, ΔH (kcal/mol), ΔG (kcal/mol), log10 K
CCC1CN(C(N)=O)CCO1 + ClCl = CC(Cl)C1CN(C(N)=O)CCO1 + Cl: chlorination of a saturated carbon, -30.9, -30.1, 22.1
CCC1CN(C(N)=O)CCO1 + O = CCC1CN(C(=O)O)CCO1 + N: hydrolysis of the C(=O)-N bond, -1.9, -1.8, 1.3
CCC1CN(C(N)=O)CCO1 + C = CC + CC1CN(C(N)=O)CCO1: exchange of groups with methane, 2.7, 2.1, -1.5
CCC1CN(C(N)=O)CCO1 + ClCl = CCC1CN(C(N)=O)CC(Cl)O1 + Cl: chlorination of a saturated carbon, -32.5, -31.8, 23.3
Cc1csc(C=O)n1 + CN = CN=Cc1nc(C)cs1 + O: imine formation with methylamine, -6.8, -5.5, 4.1
Cc1csc(C=O)n1 + ClCl = O=Cc1nc(CCl)cs1 + Cl: chlorination of a saturated carbon, -25.2, -24.7, 18.1
Cc1csc(C=O)n1 + C#N = Cc1csc(C(O)C#N)n1: addition of hydrogen cyanide to the carbonyl group, -9.7, 1.4, -1.0
Cc1csc(C=O)n1 + C = C=O + Cc1csc(C)n1: exchange of groups with methane, 9.9, 8.0, -5.9
Cc1csc(C=O)n1 + NO = Cc1csc(C=NO)n1 + O: oxime formation, -13.7, -12.0, 8.8
Cc1csc(C=O)n1 + [H][H] = Cc1csc(CO)n1: hydrogenation of the C=O bond, -16.6, -8.2, 6.0
Cc1csc(C=O)n1 + O = Cc1csc(C(O)O)n1: hydration of the carbonyl group, -4.7, 6.6, -4.8
COC(=O)NC(=O)Nc1cccs1 + O = CO + O=C(O)NC(=O)Nc1cccs1: hydrolysis of the C(=O)-O bond, 5.0, 3.8, -2.8
COC(=O)NC(=O)Nc1cccs1 + O[N+](=O)[O-] = COC(=O)NC(=O)Nc1sccc1[N+](=O)[O-] + O: nitration of the aromatic ring with nitric acid, -32.2, -30.2, 22.1
COC(=O)NC(=O)Nc1cccs1 + O = COC(=O)O + NC(=O)Nc1cccs1: hydrolysis of the C(=O)-N bond, 6.3, 3.9, -2.8
COC(=O)NC(=O)Nc1cccs1 + ClCl = COC(=O)NC(=O)Nc1ccc(Cl)s1 + Cl: chlorination of the aromatic ring, -25.6, -25.0, 18.4
COC(=O)NC(=O)Nc1cccs1 + ClCl = COC(=O)NC(=O)Nc1sccc1Cl + Cl: chlorination of the aromatic ring, -28.8, -28.2, 20.7
COC(=O)NC(=O)Nc1cccs1 + ClCl = O=C(NC(=O)OCCl)Nc1cccs1 + Cl: chlorination of a saturated carbon, -26.5, -25.6, 18.8
COC(=O)NC(=O)Nc1cccs1 + O[N+](=O)[O-] = COC(=O)NC(=O)Nc1ccc([N+](=O)[O-])s1 + O: nitration of the aromatic ring with nitric acid, -28.3, -26.6, 19.5
COC(=O)NC(=O)Nc1cccs1 + O = COC(N)=O + O=C(O)Nc1cccs1: hydrolysis of the C(=O)-N bond, 2.3, 0.1, -0.1
CC(=O)OC1CCN(F)CC1 + ClCl = CC(=O)OC1(Cl)CCN(F)CC1 + Cl: chlorination of a saturated carbon, -28.9, -27.7, 20.3
CC(=O)OC1CCN(F)CC1 + O = CC(=O)O + OC1CCN(F)CC1: hydrolysis of the C(=O)-O bond, 4.2, 2.8, -2.0
CC(=O)OC1CCN(F)CC1 + ClCl = CC(=O)OC1CCN(F)C(Cl)C1 + Cl: chlorination of a saturated carbon, -28.1, -27.6, 20.2
CC(=O)OC1CCN(F)CC1 + C = CC + O=COC1CCN(F)CC1: exchange of groups with methane, 10.1, 9.9, -7.3